Deprotonation enthalpies (calculated, isolated molecules, 298.15 K, from a machine-learned potential, ±0.02 eV):

**COCC(Cl)CN**

{"ion_formed": "COCC(Cl)C[NH-]", "atom": "N", "deprotonation_enthalpy_ev": 16.684}

**CP(C)CC(Cl)CN**

{"ion_formed": "CP(C)CC(Cl)C[NH-]", "atom": "N", "deprotonation_enthalpy_ev": 16.573}